Conformers of C=CN(C/C=N/O)c1oc(CSc2ncccn2)cc1C(N)=O, calculated (gas phase, atoms numbered as in the SMILES, hydrogens last, machine-learned potential, ±0.4 kJ/mol)

| conformer | shape | energy above the lowest (kJ/mol) |
| --- | --- | --- |
| 1 | C1-C2-N3-C4 -8°; C2-N3-C4-C5 84°; N3-C4-C5-N6 3°; C5-N6-O7-H30 -178°; C2-N3-C8-O9 133°; hydrogen bond N22-H···N6 2.14 Å | 0.0 |
| 2 | C1-C2-N3-C4 -1°; C2-N3-C4-C5 -78°; N3-C4-C5-N6 128°; C5-N6-O7-H30 175°; C2-N3-C8-O9 149° | 4.1 |
| 3 | C1-C2-N3-C4 1°; C2-N3-C4-C5 76°; N3-C4-C5-N6 -123°; C5-N6-O7-H30 -179°; C2-N3-C8-O9 -31° | 5.4 |
| 4 | C1-C2-N3-C4 -8°; C2-N3-C4-C5 -71°; N3-C4-C5-N6 126°; C5-N6-O7-H30 179°; C2-N3-C8-O9 47° | 7.6 |
| 5 | C1-C2-N3-C4 172°; C2-N3-C4-C5 92°; N3-C4-C5-N6 -1°; C5-N6-O7-H30 -177°; C2-N3-C8-O9 114°; hydrogen bond N22-H···N6 2.14 Å | 10.0 |